**Conformers, computed (isolated molecules, atoms numbered as in the SMILES, hydrogens last, ±0.1 kcal/mol)**

CC/C=C\C=N\CF

{"conformer": "1", "shape": "C1-C2-C3-C4 117°; C3-C4-C5-N6 -180°; C5-N6-C7-F8 0°", "relative_energy_kcal_per_mol": 0.00}
{"conformer": "2", "shape": "C1-C2-C3-C4 143°; C3-C4-C5-N6 23°; C5-N6-C7-F8 1°", "relative_energy_kcal_per_mol": 2.75}
{"conformer": "3", "shape": "C1-C2-C3-C4 117°; C3-C4-C5-N6 179°; C5-N6-C7-F8 -132°", "relative_energy_kcal_per_mol": 3.21}
{"conformer": "4", "shape": "C1-C2-C3-C4 -119°; C3-C4-C5-N6 -180°; C5-N6-C7-F8 -130°", "relative_energy_kcal_per_mol": 3.23}

CC(=O)N[C@H]1C[C@H](C(N)=O)C(=O)O1

{"conformer": "1", "shape": "C1-C2-N4-C5 -170°; C2-N4-C5-C6 -55°; C6-C7-C8-N9 -169°; C7-C8-N9-H22 20°; hydrogen bond N9-H···O12 2.09 Å", "relative_energy_kcal_per_mol": 0.00}
{"conformer": "2", "shape": "C1-C2-N4-C5 -170°; C2-N4-C5-C6 -57°; C6-C7-C8-N9 -171°; C7-C8-N9-H22 20°; hydrogen bond N9-H···O12 2.11 Å", "relative_energy_kcal_per_mol": 0.04}
{"conformer": "3", "shape": "C1-C2-N4-C5 173°; C2-N4-C5-C6 152°; C6-C7-C8-N9 -169°; C7-C8-N9-H22 16°; hydrogen bond N9-H···O12 2.23 Å", "relative_energy_kcal_per_mol": 1.58}
{"conformer": "4", "shape": "C1-C2-N4-C5 -13°; C2-N4-C5-C6 166°; C6-C7-C8-N9 -172°; C7-C8-N9-H22 174°; hydrogen bond N9-H···O12 2.28 Å", "relative_energy_kcal_per_mol": 2.08}

N#C[C@](N)(CCC(=O)O)c1ccc([N+](=O)[O-])cc1

{"conformer": "1", "shape": "C2-C3-N4-H19 58°; C2-C3-C5-C6 -60°; C3-C5-C6-C7 179°; C5-C6-C7-O8 -2°; C6-C7-O9-H25 180°", "relative_energy_kcal_per_mol": 0.00}
{"conformer": "2", "shape": "C2-C3-N4-H19 -57°; C2-C3-C5-C6 -177°; C3-C5-C6-C7 87°; C5-C6-C7-O8 21°; C6-C7-O9-H25 -177°", "relative_energy_kcal_per_mol": 0.32}
{"conformer": "3", "shape": "C2-C3-N4-H19 63°; C2-C3-C5-C6 61°; C3-C5-C6-C7 -174°; C5-C6-C7-O8 6°; C6-C7-O9-H25 -179°", "relative_energy_kcal_per_mol": 0.86}
{"conformer": "4", "shape": "C2-C3-N4-H19 63°; C2-C3-C5-C6 58°; C3-C5-C6-C7 78°; C5-C6-C7-O8 -100°; C6-C7-O9-H25 -178°; hydrogen bond N4-H···O8 2.17 Å", "relative_energy_kcal_per_mol": 0.98}
{"conformer": "5", "shape": "C2-C3-N4-H19 61°; C2-C3-C5-C6 -178°; C3-C5-C6-C7 82°; C5-C6-C7-O8 -144°; C6-C7-O9-H25 178°", "relative_energy_kcal_per_mol": 1.76}

CN(C)NC(=S)N[N+](=O)[O-]

{"conformer": "1", "shape": "C1-N2-N4-C5 118°; N2-N4-C5-S6 -1°; N4-C5-N7-N8 2°; C5-N7-N8-O9 178°; hydrogen bond N4-H···O10 1.89 Å", "relative_energy_kcal_per_mol": 0.00}
{"conformer": "2", "shape": "C1-N2-N4-C5 -139°; N2-N4-C5-S6 -160°; N4-C5-N7-N8 59°; C5-N7-N8-O9 -13°", "relative_energy_kcal_per_mol": 1.14}
{"conformer": "3", "shape": "C1-N2-N4-C5 -119°; N2-N4-C5-S6 -179°; N4-C5-N7-N8 -180°; C5-N7-N8-O9 179°", "relative_energy_kcal_per_mol": 2.50}
{"conformer": "4", "shape": "C1-N2-N4-C5 51°; N2-N4-C5-S6 -154°; N4-C5-N7-N8 86°; C5-N7-N8-O9 156°", "relative_energy_kcal_per_mol": 6.82}

CC(C)(C)c1ncccc1Cc1ccccc1

{"conformer": "1", "shape": "C1-C2-C5-N6 -111°; C9-C10-C11-C12 -77°; C10-C11-C12-C13 168°", "relative_energy_kcal_per_mol": 0.00}
{"conformer": "2", "shape": "C1-C2-C5-N6 4°; C9-C10-C11-C12 -68°; C10-C11-C12-C13 152°", "relative_energy_kcal_per_mol": 0.04}
{"conformer": "3", "shape": "C1-C2-C5-N6 -119°; C9-C10-C11-C12 -54°; C10-C11-C12-C13 128°", "relative_energy_kcal_per_mol": 0.19}
{"conformer": "4", "shape": "C1-C2-C5-N6 -5°; C9-C10-C11-C12 -42°; C10-C11-C12-C13 -63°", "relative_energy_kcal_per_mol": 0.27}
{"conformer": "5", "shape": "C1-C2-C5-N6 131°; C9-C10-C11-C12 25°; C10-C11-C12-C13 -107°", "relative_energy_kcal_per_mol": 0.41}

CO[C@H]1[C@H]2CC[C@H]2[C@H]2[C@@H]1SCS[C@@]2(O)[C@@H](O)C1(O)CCNCC1

{"conformer": "1", "shape": "C1-O2-C3-C4 77°; S12-C13-O14-H38 51°; S12-C13-C15-O16 -173°; C13-C15-O16-H40 37°; C13-C15-C17-O18 72°; C7 on C8 axial; C3 on C9 equatorial; O14 on C13 axial; C15 on C13 equatorial; C15 on C17 equatorial; O18 on C17 axial; hydrogen bond O16-H···O14 2.10 Å", "relative_energy_kcal_per_mol": 0.00}
{"conformer": "2", "shape": "C1-O2-C3-C4 76°; S12-C13-O14-H38 -96°; S12-C13-C15-O16 -176°; C13-C15-O16-H40 49°; C13-C15-C17-O18 70°; C7 on C8 axial; C3 on C9 equatorial; O14 on C13 axial; C15 on C13 equatorial; C15 on C17 equatorial; O18 on C17 axial; hydrogen bond O16-H···O14 2.16 Å", "relative_energy_kcal_per_mol": 1.62}
{"conformer": "3", "shape": "C1-O2-C3-C4 168°; S12-C13-O14-H38 163°; S12-C13-C15-O16 -167°; C13-C15-O16-H40 -97°; C13-C15-C17-O18 -168°; C7 on C8 axial; C3 on C9 equatorial; O14 on C13 axial; C15 on C13 equatorial; C15 on C17 equatorial; O18 on C17 axial; hydrogen bond O14-H···O16 2.08 Å; hydrogen bond O18-H···O16 2.07 Å", "relative_energy_kcal_per_mol": 2.46}
{"conformer": "4", "shape": "C1-O2-C3-C4 80°; S12-C13-O14-H38 47°; S12-C13-C15-O16 74°; C13-C15-O16-H40 174°; C13-C15-C17-O18 -171°; C7 on C8 axial; C3 on C9 equatorial; O14 on C13 axial; C15 on C13 equatorial; C15 on C17 equatorial; O18 on C17 axial; hydrogen bond O16-H···O18 1.98 Å", "relative_energy_kcal_per_mol": 5.72}
{"conformer": "5", "shape": "C1-O2-C3-C4 103°; S12-C13-O14-H38 74°; S12-C13-C15-O16 -62°; C13-C15-O16-H40 172°; C13-C15-C17-O18 -166°; C7 on C8 axial; C3 on C9 equatorial; O14 on C13 axial; C15 on C13 equatorial; C15 on C17 equatorial; O18 on C17 axial; hydrogen bond O14-H···O16 1.94 Å; hydrogen bond O16-H···O18 1.91 Å", "relative_energy_kcal_per_mol": 8.40}